Calculated positions (bohr), molecules relaxed and distorted. Atoms in the order of the SMILES, hydrogens last

CC(=O)O[C@@H]1CC[C@@H]([N+](=O)[O-])C1=O

Relaxed:
atom x y z
C1 -0.581 -5.774 -3.276
C2 -0.446 -3.234 -2.048
O3 -1.572 -1.364 -2.717
O4 1.117 -3.238 -0.050
C5 1.344 -0.857 1.219
C6 -1.005 -0.004 2.677
C7 -2.031 2.390 1.363
C8 0.172 3.512 -0.121
N9 1.596 5.322 1.514
O10 2.725 4.388 3.312
O11 1.514 7.559 1.006
C12 1.946 1.277 -0.649
O13 3.565 1.238 -2.230
H14 -1.787 -5.673 -4.928
H15 -1.321 -7.149 -1.937
H16 1.312 -6.376 -3.806
H17 2.966 -1.106 2.451
H18 -0.468 0.419 4.612
H19 -2.413 -1.499 2.722
H20 -2.807 3.745 2.701
H21 -3.492 1.894 0.013
H22 -0.331 4.524 -1.827

0.0105 hartree higher:
atom x y z
C1 -0.555 -5.782 -3.332
C2 -0.426 -3.260 -2.085
O3 -1.548 -1.392 -2.635
O4 1.107 -3.209 -0.085
C5 1.352 -0.884 1.172
C6 -0.982 -0.024 2.649
C7 -2.032 2.459 1.304
C8 0.169 3.499 -0.162
N9 1.572 5.313 1.473
O10 2.735 4.373 3.226
O11 1.519 7.553 1.003
C12 1.933 1.247 -0.629
O13 3.558 1.229 -2.287
H14 -1.785 -5.686 -4.928
H15 -1.279 -7.165 -1.899
H16 1.286 -6.383 -3.811
H17 2.905 -1.112 2.436
H18 -0.419 0.464 4.615
H19 -2.425 -1.523 2.651
H20 -2.817 3.725 2.650
H21 -3.478 1.904 0.030
H22 -0.349 4.448 -1.812

C=CC(=O)C(N)=O

Relaxed:
atom x y z
C1 -3.511 0.434 -2.936
C2 -1.200 -0.258 -2.201
C3 -0.343 0.275 0.397
O4 -1.607 1.332 1.995
C5 2.349 -0.598 1.052
N6 3.006 -0.043 3.441
O7 3.672 -1.670 -0.493
H8 -4.181 0.063 -4.828
H9 -4.764 1.386 -1.632
H10 0.116 -1.213 -3.432
H11 4.715 -0.541 4.082
H12 1.746 0.832 4.557

0.1628 hartree higher:
atom x y z
C1 -3.530 0.358 -3.000
C2 -0.991 -0.093 -2.296
C3 -0.208 0.243 0.617
O4 -1.818 1.057 1.642
C5 2.515 -0.668 1.095
N6 3.253 -0.131 3.233
O7 3.981 -1.560 -0.347
H8 -4.082 0.304 -4.668
H9 -5.035 1.403 -1.721
H10 0.146 -1.258 -3.409
H11 4.793 -0.500 4.240
H12 1.500 0.778 4.740

C=C[C@@H](S)N/C=C\C(=O)O

0.0097 hartree higher:
atom x y z
C1 2.915 4.776 -2.685
C2 0.908 3.891 -1.511
C3 -0.829 1.811 -2.261
S4 0.164 0.120 -5.034
N5 -1.355 0.202 -0.140
C6 0.504 -0.737 1.403
C7 0.236 -2.663 2.952
C8 -2.019 -4.098 3.195
O9 -4.034 -3.596 2.054
O10 -1.917 -6.009 4.921
H11 3.551 3.902 -4.422
H12 4.021 6.282 -2.016
H13 0.301 4.876 0.190
H14 -2.629 2.656 -2.880
H15 2.319 -0.857 -3.980
H16 -2.946 -0.849 -0.121
H17 2.309 0.300 1.228
H18 1.879 -3.218 4.187
H19 -3.532 -6.829 4.802

Relaxed:
atom x y z
C1 2.936 4.767 -2.714
C2 0.904 3.950 -1.481
C3 -0.808 1.814 -2.252
S4 0.213 0.063 -5.056
N5 -1.348 0.212 -0.114
C6 0.512 -0.709 1.376
C7 0.286 -2.669 3.015
C8 -2.046 -4.072 3.223
O9 -3.983 -3.657 2.040
O10 -1.915 -5.989 4.902
H11 3.556 3.890 -4.451
H12 3.999 6.358 -2.006
H13 0.318 4.878 0.250
H14 -2.607 2.619 -2.858
H15 2.310 -0.884 -4.005
H16 -2.943 -0.849 -0.147
H17 2.300 0.276 1.235
H18 1.867 -3.207 4.176
H19 -3.554 -6.791 4.865